Calculated conformers of CC(C)C[P@@](CF)[C@@H]1NCO[C@@H]1OC(F)(F)F (gas phase, atoms numbered as in the SMILES, hydrogens last, ±0.4 kJ/mol)

conformer  shape                                                                                          energy above the lowest (kJ/mol)
1          C1-C2-C4-P5 180°; C2-C4-P5-C6 179°; C4-P5-C6-F7 48°; C4-P5-C8-N9 -175°; O11-C12-O13-C14 71°    0.00
2          C1-C2-C4-P5 -58°; C2-C4-P5-C6 98°; C4-P5-C6-F7 44°; C4-P5-C8-N9 178°; O11-C12-O13-C14 86°      0.85
3          C1-C2-C4-P5 66°; C2-C4-P5-C6 98°; C4-P5-C6-F7 47°; C4-P5-C8-N9 -56°; O11-C12-O13-C14 86°       4.39
4          C1-C2-C4-P5 70°; C2-C4-P5-C6 89°; C4-P5-C6-F7 -169°; C4-P5-C8-N9 179°; O11-C12-O13-C14 87°     12.52
5          C1-C2-C4-P5 -57°; C2-C4-P5-C6 -168°; C4-P5-C6-F7 -157°; C4-P5-C8-N9 -49°; O11-C12-O13-C14 90°  17.07